Calculated positions (Å), relaxed molecules. Atoms in no particular order

| atom | x (Å) | y (Å) | z (Å) |
| --- | --- | --- | --- |
| C1 | -2.311 | -0.928 | 3.555 |
| H2 | -1.545 | -1.677 | -2.442 |
| C3 | -1.336 | -0.590 | 2.559 |
| C4 | 1.095 | 0.269 | -1.954 |
| H5 | 1.343 | -1.898 | 0.958 |
| C6 | 1.503 | 1.746 | -2.052 |
| H7 | 2.331 | 2.478 | -0.189 |
| C8 | -0.358 | -1.519 | 2.197 |
| H9 | -0.430 | 1.972 | 0.534 |
| N10 | -0.645 | -1.442 | -2.045 |
| C11 | 1.560 | 0.377 | -0.456 |
| H12 | -0.708 | -1.641 | -1.054 |
| N13 | 1.812 | 1.793 | -0.714 |
| H14 | -0.339 | -2.488 | 2.672 |
| C15 | 0.583 | -1.181 | 1.236 |
| H16 | -2.116 | 1.386 | 2.251 |
| H17 | -0.521 | 0.205 | -3.309 |
| C18 | -0.357 | -0.026 | -2.258 |
| H19 | -1.000 | 0.647 | -1.679 |
| H20 | 2.472 | -0.194 | -0.278 |
| O21 | 1.548 | 2.568 | -2.927 |
| H22 | 1.739 | -0.384 | -2.540 |
| C23 | -0.416 | 0.995 | 0.997 |
| C24 | -1.360 | 0.671 | 1.960 |
| C25 | 0.559 | 0.072 | 0.621 |
| N26 | -3.100 | -1.206 | 4.357 |

Bonds of each atom but hydrogen, with their lengths:
C1: C3 1.434, N26 1.159
C3: C1 1.434, C8 1.397, C24 1.396
C4: C6 1.535, C11 1.572, C18 1.513, H22 1.088
C6: C4 1.535, N13 1.374, O21 1.201
C8: C3 1.397, H14 1.079, C15 1.387
N10: H2 1.011, H12 1.013, C18 1.461
C11: C4 1.572, N13 1.461, H20 1.091, C25 1.502
N13: C6 1.374, H7 1.007, C11 1.461
C15: H5 1.081, C8 1.387, C25 1.396
C18: C4 1.513, N10 1.461, H17 1.089, H19 1.096
O21: C6 1.201
C23: H9 1.081, C24 1.387, C25 1.394
C24: C3 1.396, H16 1.080, C23 1.387
C25: C11 1.502, C15 1.396, C23 1.394
N26: C1 1.159

Double bond: C6=O21
Triple bond: C1#N26
Aromatic bonds: C3:C8, C3:C24, C8:C15, C15:C25, C23:C24, C23:C25

SMILES: N#Cc1ccc([C@@H]2NC(=O)[C@@H]2CN)cc1

Atoms in the order of the SMILES: N26, C1, C3, C24, C23, C25, C11, N13, C6, O21, C4, C18, N10, C15, C8

---

| atom | x (Å) | y (Å) | z (Å) |
| --- | --- | --- | --- |
| C1 | 0.598 | -0.409 | 1.338 |
| H2 | 0.973 | -1.403 | 1.125 |
| H3 | 1.219 | -0.454 | 3.359 |
| S4 | 0.292 | -1.723 | -1.557 |
| H5 | -0.199 | -1.517 | -2.788 |
| O6 | -1.161 | 0.427 | -3.105 |
| C7 | -0.045 | 0.309 | 0.263 |
| C8 | 0.738 | 0.103 | 2.569 |
| H9 | -0.419 | 1.304 | 0.481 |
| H10 | 0.370 | 1.092 | 2.806 |
| H11 | -1.216 | 1.700 | -1.542 |
| C12 | -0.228 | -0.154 | -0.994 |
| C13 | -0.920 | 0.723 | -1.955 |

Bonds of each atom but hydrogen, with their lengths:
C1: H2 1.084, C7 1.444, C8 1.341
S4: H5 1.341, C12 1.746
O6: C13 1.212
C7: C1 1.444, H9 1.085, C12 1.352
C8: C1 1.341, H3 1.080, H10 1.082
C12: S4 1.746, C7 1.352, C13 1.474
C13: O6 1.212, H11 1.101, C12 1.474

Double bonds: C1=C8, O6=C13, C7=C12

C7=C12 Z: C1 and S4 on the same side

SMILES: C=C/C=C(\S)C=O

Atoms in the order of the SMILES: C8, C1, C7, C12, S4, C13, O6

---

| atom | x (Å) | y (Å) | z (Å) |
| --- | --- | --- | --- |
| H1 | -3.824 | -0.372 | -1.710 |
| H2 | -1.769 | 0.795 | -2.689 |
| H3 | -1.430 | -2.633 | -0.157 |
| O4 | 2.553 | 2.195 | 0.178 |
| H5 | 2.952 | -0.888 | -0.435 |
| H6 | 0.954 | -2.122 | 0.216 |
| C7 | 2.367 | 1.011 | 0.341 |
| H8 | -3.353 | -1.772 | -2.661 |
| C9 | 2.391 | -0.015 | -0.763 |
| H10 | -1.296 | 2.168 | 3.170 |
| H11 | 1.532 | 2.424 | 2.421 |
| C12 | 1.275 | 1.389 | 2.640 |
| C13 | -3.221 | -1.278 | -1.699 |
| C14 | -0.986 | -1.772 | -0.640 |
| C15 | 0.954 | -0.387 | -1.042 |
| C16 | 2.035 | 0.475 | 1.747 |
| Si17 | -0.583 | 1.171 | 2.351 |
| C18 | -1.774 | -0.961 | -1.453 |
| C19 | 0.361 | -1.490 | -0.432 |
| C20 | -1.175 | 0.147 | -2.056 |
| O21 | 2.390 | -0.647 | 2.044 |
| H22 | 0.610 | 1.305 | -2.318 |
| H23 | -0.895 | 1.375 | 0.924 |
| H24 | 2.863 | 0.432 | -1.634 |
| C25 | 0.167 | 0.433 | -1.853 |
| H26 | 1.490 | 1.148 | 3.681 |
| H27 | -3.614 | -1.940 | -0.928 |
| H28 | -0.978 | -0.189 | 2.758 |

Bonds of each atom but hydrogen, with their lengths:
O4: C7 1.210
C7: O4 1.210, C9 1.507, C16 1.541
C9: H5 1.088, C7 1.507, C15 1.510, H24 1.087
C12: H11 1.089, C16 1.487, Si17 1.893, H26 1.090
C13: H1 1.088, H8 1.089, C18 1.502, H27 1.090
C14: H3 1.082, C18 1.393, C19 1.392
C15: C9 1.510, C19 1.393, C25 1.396
C16: C7 1.541, C12 1.487, O21 1.214
Si17: H10 1.474, C12 1.893, H23 1.475, H28 1.474
C18: C13 1.502, C14 1.393, C20 1.396
C19: H6 1.082, C14 1.392, C15 1.393
C20: H2 1.083, C18 1.396, C25 1.387
O21: C16 1.214
C25: C15 1.396, C20 1.387, H22 1.083

Double bonds: O4=C7, C16=O21
Aromatic bonds: C14:C18, C14:C19, C15:C19, C15:C25, C18:C20, C20:C25

SMILES: Cc1ccc(CC(=O)C(=O)C[SiH3])cc1

Atoms in the order of the SMILES: C13, C18, C14, C19, C15, C9, C7, O4, C16, O21, C12, Si17, C25, C20